Bond dissociation enthalpy by substituent (calculated, isolated molecules, 298.15 K, from a machine-learned potential, ±1.9 kJ/mol)

{"substituent": "bromo", "molecule": "CP(C)(=O)CCCBr", "product": "CP(C)(=O)CC[CH]Br + [H]", "bond_dissociation_enthalpy_kj_per_mol": 414}
{"substituent": "nitro", "molecule": "CP(C)(=O)CCC[N+](=O)[O-]", "product": "CP(C)(=O)CC[CH][N+](=O)[O-] + [H]", "bond_dissociation_enthalpy_kj_per_mol": 405}
{"substituent": "H", "molecule": "CCCP(C)(C)=O", "product": "[CH2]CCP(C)(C)=O + [H]", "bond_dissociation_enthalpy_kj_per_mol": 425}
{"substituent": "methylthio", "molecule": "CSCCCP(C)(C)=O", "product": "CS[CH]CCP(C)(C)=O + [H]", "bond_dissociation_enthalpy_kj_per_mol": 388}
{"substituent": "acetoxy", "molecule": "CC(=O)OCCCP(C)(C)=O", "product": "CC(=O)O[CH]CCP(C)(C)=O + [H]", "bond_dissociation_enthalpy_kj_per_mol": 413}
{"substituent": "dimethylamino", "molecule": "CN(C)CCCP(C)(C)=O", "product": "CN(C)[CH]CCP(C)(C)=O + [H]", "bond_dissociation_enthalpy_kj_per_mol": 382}
{"substituent": "carbamoyl", "molecule": "CP(C)(=O)CCCC(N)=O", "product": "CP(C)(=O)CC[CH]C(N)=O + [H]", "bond_dissociation_enthalpy_kj_per_mol": 407}
{"substituent": "ethyl", "molecule": "CCCCCP(C)(C)=O", "product": "CC[CH]CCP(C)(C)=O + [H]", "bond_dissociation_enthalpy_kj_per_mol": 415}